Geometry, computed (isolated molecules, Å, at the energy minimum)

23
C8H13NO
H -1.850 1.690 0.488
C -0.095 -1.561 -1.243
H -0.305 1.235 -1.365
C -1.357 0.719 0.433
H 2.013 0.744 1.395
H 0.583 1.595 0.110
H -2.082 0.094 2.354
O -0.311 1.168 2.514
C -0.766 -1.129 -2.467
C -0.060 0.863 -0.369
H -1.802 -0.443 -4.363
N 1.825 -0.751 -0.115
H -0.845 -1.971 -0.561
C 2.598 0.238 0.626
H 3.001 0.991 -0.055
C -1.125 0.214 1.840
H -0.624 -0.760 1.816
H -0.149 0.853 3.405
C -1.321 -0.758 -3.471
H 3.437 -0.267 1.096
H 0.616 -2.355 -1.456
C 0.662 -0.450 -0.532
H -2.044 0.041 -0.078
SMILES: C#CC/C(CCCO)=N/C

23
C8H13NO
C 0.486 -1.688 -0.531
H -3.342 -0.393 0.343
C -0.741 -0.849 -0.235
C 0.659 1.055 0.632
H 1.661 2.812 -1.917
N -1.788 -1.124 -0.900
H -1.461 0.879 0.813
H 1.869 3.218 -0.199
C 1.575 -2.712 1.679
C 1.766 2.400 -0.918
H -3.775 -0.714 -1.336
H 0.704 1.838 1.397
H 2.005 -3.126 2.557
H -2.827 0.719 -0.935
C -0.594 0.224 0.817
H 1.225 -1.064 -1.040
H 0.185 -2.476 -1.217
H -0.543 -0.260 1.796
C -2.992 -0.331 -0.689
O 0.613 1.634 -0.654
H 2.667 1.781 -0.874
C 1.091 -2.260 0.672
H 1.558 0.438 0.738
SMILES: C#CC/C(CCOC)=N/C

23
C8H13NO
C -1.258 0.045 -1.528
C 0.309 -1.743 3.377
N 1.642 -0.884 -0.500
H -2.932 1.983 -2.070
H 3.712 -0.964 -0.342
C 0.337 -0.911 2.505
H -0.550 0.636 1.397
H 2.896 -0.781 1.216
C 0.535 -0.637 0.073
H -0.501 0.287 -2.283
H -1.260 2.541 -2.295
C 2.877 -0.489 0.164
C -0.736 -1.051 -0.620
H 0.283 -2.465 4.154
H -2.164 -0.290 -2.046
H 1.195 0.763 1.580
O -1.545 1.190 -0.751
H -1.499 -1.305 0.118
H -0.528 -1.929 -1.228
H -2.201 3.096 -0.893
C 0.376 0.063 1.415
C -2.008 2.254 -1.550
H 3.019 0.592 0.103
SMILES: C#CC/C(CCOC)=N\C

18
C6H10N2
C 0.101 0.240 -1.063
C -0.177 -0.084 0.388
H -0.423 -0.581 -2.867
C 3.192 -0.932 0.937
H 1.156 0.044 -1.253
H -0.075 1.297 -1.269
H 0.184 -1.497 1.929
C 0.550 -1.298 0.924
H -1.668 -0.460 -1.826
H -1.731 1.847 -0.348
N -0.682 -0.677 -1.895
N -0.983 0.508 1.173
H -1.430 2.531 1.259
H 0.308 -2.152 0.287
C 2.000 -1.111 0.939
H 4.243 -0.787 0.949
H -2.802 1.470 1.011
C -1.766 1.643 0.724
SMILES: C#CC/C(CN)=N/C

18
C6H10N2
H -0.618 2.381 0.509
N -0.679 1.411 2.349
H -0.598 1.248 -1.669
H 0.831 0.241 -1.857
N 1.016 -0.211 0.816
C -1.683 -1.751 -1.886
C -0.116 0.332 -1.325
H 0.298 1.524 2.591
C 1.882 -1.126 0.085
H 1.325 -1.780 -0.588
C 0.127 0.428 0.175
C -0.972 -0.807 -1.650
H 2.617 -0.571 -0.501
C -0.794 1.377 0.908
H -0.925 0.500 2.716
H -2.310 -2.580 -2.104
H -1.822 1.127 0.632
H 2.422 -1.741 0.799
SMILES: C#CC/C(CN)=N\C